# Computed vibrations (isolated molecules, harmonic)

## COc1ccc([C@H]2N[C@H]2c2cccs2)cc1, C13H13NOS

Frequencies (harmonic, cm-1): 17, 26, 57, 74, 119, 134, 194, 208, 255, 271, 320, 368, 399, 424, 456, 470, 511, 543, 567, 577, 638, 646, 701, 708, 728, 763, 772, 819, 829, 852, 860, 869, 893, 917, 919, 941, 954, 987, 1031, 1050, 1080, 1087, 1095, 1124, 1132, 1172, 1183, 1187, 1194, 1212, 1220, 1253, 1268, 1290, 1333, 1339, 1388, 1414, 1441, 1463, 1480, 1494, 1506, 1518, 1559, 1587, 1629, 1666, 3020, 3087, 3130, 3140, 3156, 3168, 3197, 3214, 3216, 3219, 3231, 3254, 3534
Zero-point energy: 609 kJ/mol
Entropy at 298.15 K (vibrations below 60 cm^-1 counted as 60): 496.9 J/(mol K)
Rotational constants (GHz): 0.788, 0.304, 0.265

## NCc1ccc2ccc(C(F)(F)F)nc2c1, C11H9F3N2

Frequencies (harmonic, cm-1): 14, 44, 83, 99, 134, 196, 206, 239, 288, 297, 337, 365, 384, 428, 454, 483, 517, 552, 583, 602, 631, 646, 711, 728, 774, 789, 804, 821, 851, 870, 918, 946, 967, 988, 996, 998, 1074, 1111, 1151, 1160, 1175, 1200, 1207, 1216, 1231, 1272, 1303, 1330, 1370, 1371, 1414, 1430, 1475, 1492, 1514, 1552, 1614, 1644, 1660, 1678, 3007, 3061, 3179, 3187, 3192, 3206, 3234, 3505, 3594
Zero-point energy: 488 kJ/mol
Entropy at 298.15 K (vibrations below 60 cm^-1 counted as 60): 479.2 J/(mol K)
Rotational constants (GHz): 1.326, 0.257, 0.226

## C=Cc1cc(CC)cc(S)n1, C9H11NS

Frequencies (harmonic, cm-1): 27, 74, 119, 163, 180, 197, 207, 245, 266, 306, 364, 422, 476, 509, 531, 613, 630, 707, 777, 796, 872, 876, 892, 893, 930, 956, 1001, 1012, 1016, 1066, 1085, 1092, 1170, 1200, 1262, 1295, 1302, 1329, 1363, 1414, 1417, 1464, 1464, 1497, 1505, 1516, 1598, 1636, 1683, 2720, 3041, 3049, 3091, 3123, 3123, 3158, 3170, 3180, 3182, 3257
Zero-point energy: 464 kJ/mol
Entropy at 298.15 K (vibrations below 60 cm^-1 counted as 60): 439.4 J/(mol K)
Rotational constants (GHz): 1.020, 0.782, 0.461